## Computed electron affinities of radicals (isolated molecules, 298.15 K, ±2 kJ/mol)

radical: anion, electron affinity (kJ/mol)
- CC[C](N)C(=O)NCF: CC[C-](N)C(=O)NCF, 113
- CCC(N)C(=O)[N]CF: CCC(N)C(=O)[N-]CF, 318